**Isomers (computed, isolated molecules, 298.15 K, from a machine-learned potential, ±0.2 kcal/mol)**

C13H15NO:

isomer,relative enthalpy (kcal/mol)
C#CCC/C(=N\Cc1ccccc1)OC,0.0
C#CCC/C(=N/Cc1ccccc1)OC,3.3

C6H13OP:

isomer,relative enthalpy (kcal/mol)
CC[C@@H]1O[C@H]1P(C)C,0.0
CC[C@@H]1O[C@@H]1P(C)C,1.2

C17H24N2OS2:

isomer,relative enthalpy (kcal/mol)
CC(C)[C@@H]1S[C@@H]2S[C@H]3CCC[C@]23C[C@@H]1COc1ncccn1,57.2
CC(C)[C@@H]1S[C@@H]2S[C@H]3CCC[C@@]23C[C@@H]1COc1ncccn1,0.0
CC(C)[C@@H]1S[C@@H]2S[C@@H]3CCC[C@@]23C[C@H]1COc1ncccn1,16.5

C8H10O3:

isomer,relative enthalpy (kcal/mol)
C#C[C@@H]1C(=O)OC[C@H]1CCO,0.0
C#C[C@@H]1C(=O)OC[C@@H]1CCO,1.1